**Geometry (calculated, isolated molecules, Å, at the energy minimum)**

**CC(=O)[C@@](O)(C=O)[C@@H](CCO)NC#Cc1cnnc(C(F)(F)F)c1, C14H14F3N3O4**

Rotational constants (GHz): 0.539, 0.076, 0.074

38
CC(=O)[C@@](O)(C=O)[C@@H](CCO)NC#Cc1cnnc(C(F)(F)F)c1
C 0.149 0.838 0.253
O 0.924 0.042 -4.074
H 1.276 -3.727 0.985
C -0.270 3.449 2.654
H 0.724 -3.425 -4.518
O -1.726 -2.672 -2.757
C 1.365 -2.951 0.220
H -0.956 0.013 -3.325
H 0.803 3.525 2.578
H 0.855 -4.342 -3.039
H 2.085 -1.267 -3.163
H -1.117 -0.869 -1.073
C -0.316 5.325 4.346
F 1.012 5.291 4.170
C -0.998 4.275 3.498
C -0.531 -2.726 -2.943
N -2.318 4.242 3.645
H -0.713 -3.074 -0.228
O 1.717 -1.878 -2.506
H -3.020 1.845 1.573
C -2.385 2.535 2.112
H -0.310 -1.874 0.986
C 0.353 -1.576 -2.428
F -0.552 5.136 5.641
H 3.165 -2.357 0.695
C -0.993 2.523 1.915
C 0.010 -2.298 0.033
O 2.297 -1.956 0.640
N 0.704 0.010 -0.642
H 1.664 -0.233 -0.425
H 1.705 -3.414 -0.707
C -0.074 -1.179 -1.007
C 0.065 -0.392 -3.349
F -0.729 6.550 4.030
C -0.384 1.615 1.016
H -0.606 -4.529 -4.054
C 0.144 -3.835 -3.691
N -3.017 3.357 2.940

**N#C[C@@H](CO)C(=O)NCC1CC1, C8H12N2O2**

Rotational constants (GHz): 1.426, 0.552, 0.453

24
N#C[C@@H](CO)C(=O)NCC1CC1
H -0.387 -1.571 2.397
C -0.800 -2.402 1.817
C -0.476 -0.983 -0.237
N 0.514 -0.434 -0.959
H 0.561 2.845 1.278
C 1.210 -2.702 0.401
C 0.374 0.872 -1.587
C 0.282 3.346 -0.869
H 1.983 1.968 -0.573
C 0.065 2.527 0.374
C -0.207 -2.354 0.393
O -2.198 -2.377 1.780
C 0.915 1.990 -0.741
H -0.500 -3.333 2.293
H 0.880 0.834 -2.551
O -1.574 -0.462 -0.081
H 0.921 4.212 -0.804
H -0.742 -3.092 -0.209
H 1.410 -0.891 -0.973
H -0.689 1.025 -1.764
H -2.435 -1.598 1.258
H -0.903 2.070 0.513
N 2.345 -2.930 0.400
H -0.548 3.442 -1.553

**C(=C/c1ccco1)/OCc1ccco1, C11H10O3**

Rotational constants (GHz): 1.893, 0.289, 0.284

24
C(=C/c1ccco1)/OCc1ccco1
C 0.343 2.189 -1.271
C -1.503 -1.442 0.153
H 1.800 4.442 -2.986
C 1.360 3.505 -2.699
O -0.896 -0.289 -0.431
H -2.489 -1.186 0.547
H -1.632 -1.651 3.154
C 1.191 2.321 -3.337
C 0.322 -2.775 3.087
O 0.851 3.448 -1.442
H -0.233 2.743 0.731
H 0.225 0.439 -2.552
H -1.230 0.658 1.390
C -0.248 1.934 0.017
H -1.622 -2.143 -0.669
C -0.821 -2.073 2.587
C 1.056 -3.109 1.999
O 0.457 -2.675 0.861
C -0.689 -2.041 1.236
C 0.528 1.460 -2.410
H 1.499 2.091 -4.341
H 0.563 -2.995 4.111
H 1.983 -3.635 1.869
C -0.815 0.782 0.398

**O=CN(CF)Cc1ccco1, C7H8FNO2**

Rotational constants (GHz): 1.790, 0.752, 0.577

19
O=CN(CF)Cc1ccco1
H -1.549 2.871 -0.123
O 0.994 -1.253 -0.684
C 0.192 -0.943 0.378
H -0.979 -3.855 -0.561
F 1.719 2.877 -0.206
C -0.714 -1.930 0.585
O -2.040 1.597 1.380
H 1.492 0.529 1.204
C 0.429 0.370 1.027
N -0.072 1.487 0.231
H 1.117 -2.852 -1.992
C -0.460 -2.925 -0.414
H 1.271 1.283 -1.323
H -0.094 0.393 1.979
C 0.577 -2.462 -1.150
H -1.474 -1.934 1.346
C 0.746 2.057 -0.768
H 0.142 2.673 -1.430
C -1.298 2.016 0.521

**CSCCc1cccc(CO)c1, C10H14OS**

Rotational constants (GHz): 1.201, 0.518, 0.467

26
CSCCc1cccc(CO)c1
H -1.052 1.155 -3.327
H 2.680 0.686 1.478
H 1.932 -1.823 -0.106
H -0.789 -1.169 1.218
C -1.629 0.685 -2.532
H 0.851 0.028 -1.718
C -1.004 0.958 -1.192
H -2.639 1.104 -2.559
H -1.687 2.334 1.833
C -0.314 -2.121 1.442
C 0.302 0.540 -0.935
C -1.130 1.831 1.055
C -1.719 1.601 -0.185
H -0.916 -2.664 2.168
H 2.939 0.442 -0.246
O -1.645 -0.700 -2.854
H -2.076 -1.160 -2.130
H 0.622 1.566 2.268
H -2.734 1.925 -0.373
C 0.170 1.406 1.298
C 2.272 0.207 0.587
C 0.898 0.748 0.306
S 1.311 -1.906 2.195
H -0.230 -2.720 0.537
C 2.283 -1.309 0.790
H 3.302 -1.644 0.981

**N[C@@H](C(=O)O)C(=O)NCCO, C5H10N2O4**

Rotational constants (GHz): 2.271, 0.611, 0.517

21
N[C@@H](C(=O)O)C(=O)NCCO
C -0.059 0.908 1.503
N 0.377 0.298 -0.791
N 0.617 2.133 1.131
H 0.022 2.910 1.396
H 1.487 2.234 1.633
H 0.460 0.367 2.299
O -0.723 -1.182 0.544
O -1.790 2.330 2.342
H -0.725 -0.603 -2.326
H 0.760 1.234 -0.760
C -0.164 -0.092 0.353
H 1.275 -2.094 -3.009
O -2.248 0.158 2.245
C 1.006 -1.815 -1.991
H -0.226 -2.523 -0.690
H 1.933 -1.725 -1.414
C -1.461 1.209 2.063
O 0.185 -2.846 -1.503
C 0.317 -0.455 -2.039
H 0.795 0.169 -2.791
H -1.838 -0.617 1.805